Electron affinities of radicals, calculated (gas phase, 298.15 K, ±0.02 eV)

radical	anion	electron affinity (eV)
[CH2]C(=O)N1CCOC(SC)C1	[CH2-]C(=O)N1CCOC(SC)C1	1.835